Computed vibrations of C[C@@H](C=O)CCC(C)(C)C, C9H18O (isolated molecules, harmonic)

Frequencies (harmonic, cm-1): 25, 64, 103, 124, 132, 216, 234, 238, 268, 280, 288, 304, 337, 363, 382, 411, 475, 488, 645, 760, 780, 846, 918, 937, 943, 950, 952, 959, 969, 1036, 1048, 1065, 1107, 1129, 1162, 1206, 1243, 1287, 1290, 1297, 1337, 1355, 1387, 1401, 1401, 1406, 1408, 1427, 1430, 1479, 1486, 1492, 1493, 1496, 1506, 1510, 1514, 1515, 1525, 1779, 2903, 3003, 3009, 3021, 3024, 3029, 3036, 3042, 3063, 3092, 3095, 3099, 3100, 3104, 3107, 3111, 3111, 3124
Zero-point energy: 159.7 kcal/mol
Entropy at 298.15 K (vibrations below 60 cm^-1 counted as 60): 457.2 J/(mol K)
Rotational constants (GHz): 2.163, 0.680, 0.603